Computed conformers of c1cc(NC[C@]23CCC[C@H]2[C@H]2CNS[C@H]2S3)on1 (isolated molecules, atoms numbered as in the SMILES, hydrogens last, ±0.1 kcal/mol)

| conformer | shape | energy above the lowest (kcal/mol) |
| --- | --- | --- |
| 1 | C2-C3-N4-C5 -28°; C3-N4-C5-C6 -92°; N4-C5-C6-C7 -178° | 0.00 |
| 2 | C2-C3-N4-C5 17°; C3-N4-C5-C6 -165°; N4-C5-C6-C7 178° | 0.00 |
| 3 | C2-C3-N4-C5 -155°; C3-N4-C5-C6 -158°; N4-C5-C6-C7 179° | 0.36 |
| 4 | C2-C3-N4-C5 -159°; C3-N4-C5-C6 -128°; N4-C5-C6-C7 177° | 0.39 |